Bond lengths and angles, computed (gas phase, atoms numbered as in the SMILES, hydrogens last)

O=CC1CCN(C=O)CC1

bond,length (Å)
O1=C2,1.206
C2-C3,1.505
C3-C4,1.522
C4-C5,1.523
C5-N6,1.448
N6-C7,1.355
C7=O8,1.215
N6-C9,1.448
C9-C10,1.523
C10-C3,1.533

angle,value (degrees)
O1-C2-C3,124.5
C2-C3-C4,112.5
C2-C3-C10,109.7
C4-C3-C10,111.0
C3-C4-C5,110.2
C4-C5-N6,110.7
C5-N6-C7,122.5
C5-N6-C9,116.5
C7-N6-C9,120.8
N6-C7-O8,125.4
N6-C9-C10,110.2
C9-C10-C3,110.4

O=CC1CCN(Cl)CC1

bond,length (Å)
O1=C2,1.206
C2-C3,1.504
C3-C4,1.519
C4-C5,1.520
C5-N6,1.466
N6-Cl7,1.745
N6-C8,1.465
C8-C9,1.520
C9-C3,1.530

angle,value (degrees)
O1-C2-C3,124.6
C2-C3-C4,113.0
C2-C3-C9,110.1
C4-C3-C9,110.1
C3-C4-C5,110.4
C4-C5-N6,108.8
C5-N6-Cl7,107.8
C5-N6-C8,111.0
Cl7-N6-C8,107.7
N6-C8-C9,108.5
C8-C9-C3,110.2

O=CN1CCC(C2CC2)CC1

bond,length (Å)
O1=C2,1.216
C2-N3,1.353
N3-C4,1.450
C4-C5,1.523
C5-C6,1.528
C6-C7,1.505
C7-C8,1.500
C8-C9,1.506
C6-C10,1.528
C10-C11,1.523
C11-N3,1.447
C9-C7,1.501

angle,value (degrees)
O1-C2-N3,125.6
C2-N3-C4,121.1
C2-N3-C11,122.3
C4-N3-C11,116.4
N3-C4-C5,110.2
C4-C5-C6,111.4
C5-C6-C7,111.6
C5-C6-C10,109.8
C7-C6-C10,111.4
C6-C7-C8,119.5
C6-C7-C9,119.6
C8-C7-C9,60.3
C7-C8-C9,59.9
C8-C9-C7,59.8

O=[N+]([O-])C1CCN(C(F)(F)F)CC1

bond,length (Å)
O1=N2,1.221
N2-O3,1.222
N2-C4,1.501
C4-C5,1.519
C5-C6,1.520
C6-N7,1.465
N7-C8,1.401
C8-F9,1.355
C8-F10,1.331
C8-F11,1.331
N7-C12,1.465
C12-C13,1.520
C13-C4,1.519

angle,value (degrees)
O1-N2-O3,125.3
O1-N2-C4,117.3
O3-N2-C4,117.4
N2-C4-C5,109.6
N2-C4-C13,109.7
C5-C4-C13,110.8
C4-C5-C6,109.3
C5-C6-N7,109.3
C6-N7-C8,113.1
C6-N7-C12,111.7
C8-N7-C12,113.2
N7-C8-F9,113.9
N7-C8-F10,110.9
N7-C8-F11,110.9